# Computed conformers (isolated molecules, atoms numbered as in the SMILES, hydrogens last, ±0.4 kJ/mol)

## C=Cc1ncns1

conformer  shape             energy above the lowest (kJ/mol)
1          C1-C2-C3-N4 0°    0.0
2          C1-C2-C3-N4 179°  0.4

11
C=Cc1ncns1 conformer 1, 0.0 kJ/mol
C 0.636 1.777 -1.047
C 0.199 0.533 -1.258
C -0.131 -0.374 -0.165
N -0.037 -0.091 1.116
C -0.430 -1.180 1.827
N -0.818 -2.274 1.206
S -0.701 -1.972 -0.406
H 0.760 2.152 -0.041
H 0.873 2.427 -1.875
H 0.072 0.152 -2.262
H -0.425 -1.151 2.906

11
C=Cc1ncns1 conformer 2, 0.4 kJ/mol
C 0.461 0.429 2.173
C -0.137 0.793 1.036
C -0.081 0.029 -0.202
N -0.697 0.405 -1.301
C -0.450 -0.517 -2.273
N 0.299 -1.563 -2.015
S 0.769 -1.446 -0.439
H 1.039 -0.483 2.247
H 0.383 1.038 3.061
H -0.715 1.705 0.973
H -0.872 -0.389 -3.259

## C=C[C@@H](OC/C=C\Cl)C(C)=O

conformer  shape                                                                                        energy above the lowest (kJ/mol)
1          C1-C2-C3-O4 -3°; C2-C3-O4-C5 -165°; C3-O4-C5-C6 -175°; O4-C5-C6-C7 128°; C2-C3-C9-C10 -90°   0.0
2          C1-C2-C3-O4 128°; C2-C3-O4-C5 -74°; C3-O4-C5-C6 -74°; O4-C5-C6-C7 120°; C2-C3-C9-C10 -89°    1.3
3          C1-C2-C3-O4 -11°; C2-C3-O4-C5 -82°; C3-O4-C5-C6 176°; O4-C5-C6-C7 148°; C2-C3-C9-C10 -101°   1.8
4          C1-C2-C3-O4 -1°; C2-C3-O4-C5 -147°; C3-O4-C5-C6 -69°; O4-C5-C6-C7 109°; C2-C3-C9-C10 -87°    2.7
5          C1-C2-C3-O4 141°; C2-C3-O4-C5 -169°; C3-O4-C5-C6 -176°; O4-C5-C6-C7 130°; C2-C3-C9-C10 -79°  4.9

## CSCC(=O)Nc1cccc(N(C)C)c1

conformer  shape                                                                                            energy above the lowest (kJ/mol)
1          C1-S2-C3-C4 -67°; S2-C3-C4-O5 154°; C3-C4-N6-C7 -179°; C4-N6-C7-C8 -178°; C10-C11-N12-C13 -163°  0.0
2          C1-S2-C3-C4 66°; S2-C3-C4-O5 -151°; C3-C4-N6-C7 179°; C4-N6-C7-C8 -2°; C10-C11-N12-C13 -164°     3.9
3          C1-S2-C3-C4 -65°; S2-C3-C4-O5 152°; C3-C4-N6-C7 -179°; C4-N6-C7-C8 2°; C10-C11-N12-C13 -20°      3.9
4          C1-S2-C3-C4 160°; S2-C3-C4-O5 147°; C3-C4-N6-C7 -177°; C4-N6-C7-C8 179°; C10-C11-N12-C13 17°     11.4

## CO[C@@H]1CN(/C=N/O)C[C@@]1(C)Cl

conformer  shape                                                   energy above the lowest (kJ/mol)
1          C1-O2-C3-C4 -79°; C4-N5-C6-N7 8°; C6-N7-O8-H20 -177°    0.0
2          C1-O2-C3-C4 -165°; C4-N5-C6-N7 -10°; C6-N7-O8-H20 179°  3.7
3          C1-O2-C3-C4 -165°; C4-N5-C6-N7 155°; C6-N7-O8-H20 178°  4.3
4          C1-O2-C3-C4 -73°; C4-N5-C6-N7 -10°; C6-N7-O8-H20 179°   5.5
5          C1-O2-C3-C4 -74°; C4-N5-C6-N7 156°; C6-N7-O8-H20 179°   7.0

## O=C1OC[C@@H](OC(F)(F)F)[C@@H]1C(F)F

conformer  shape                                                      energy above the lowest (kJ/mol)
1          C4-C5-O6-C7 -96°; C5-O6-C7-F8 175°; C5-C11-C12-F13 65°     0.0
2          C4-C5-O6-C7 -153°; C5-O6-C7-F8 -178°; C5-C11-C12-F13 -52°  0.1
3          C4-C5-O6-C7 -151°; C5-O6-C7-F8 -55°; C5-C11-C12-F13 -56°   11.0
4          C4-C5-O6-C7 -97°; C5-O6-C7-F8 56°; C5-C11-C12-F13 -57°     11.8
5          C4-C5-O6-C7 -87°; C5-O6-C7-F8 -64°; C5-C11-C12-F13 -66°    12.6

19
O=C1OC[C@@H](OC(F)(F)F)[C@@H]1C(F)F conformer 1, 0.0 kJ/mol
O -2.949 0.309 1.180
C -1.868 -0.063 0.837
O -1.484 -1.354 0.840
C -0.093 -1.482 0.514
C 0.313 -0.175 -0.163
O 0.123 -0.256 -1.586
C 1.221 -0.574 -2.290
F 0.877 -0.714 -3.553
F 1.782 -1.716 -1.870
F 2.165 0.366 -2.206
C -0.717 0.813 0.356
C -0.217 1.654 1.506
F 0.789 2.457 1.087
F 0.299 0.843 2.472
H 0.023 -2.337 -0.141
H 0.467 -1.629 1.436
H 1.337 0.115 0.059
H -1.068 1.478 -0.430
H -0.998 2.264 1.952

19
O=C1OC[C@@H](OC(F)(F)F)[C@@H]1C(F)F conformer 2, 0.1 kJ/mol
O -0.323 -1.473 -2.731
C 0.138 -1.056 -1.713
O 1.448 -1.124 -1.403
C 1.689 -0.660 -0.068
C 0.465 0.151 0.339
O 0.742 1.525 0.023
C 0.098 2.431 0.778
F 0.416 3.631 0.340
F 0.435 2.343 2.067
F -1.231 2.292 0.719
C -0.626 -0.393 -0.573
C -1.506 -1.419 0.102
F -0.725 -2.382 0.668
F -2.204 -0.838 1.105
H 1.817 -1.523 0.581
H 2.586 -0.050 -0.077
H 0.241 0.052 1.398
H -1.261 0.394 -0.971
H -2.200 -1.901 -0.583

19
O=C1OC[C@@H](OC(F)(F)F)[C@@H]1C(F)F conformer 3, 11.0 kJ/mol
O -3.102 -0.192 0.005
C -1.982 0.088 0.293
O -1.629 0.576 1.507
C -0.231 0.864 1.565
C 0.414 0.108 0.411
O 0.835 -1.173 0.908
C 1.895 -1.702 0.278
F 1.706 -1.798 -1.046
F 3.000 -0.970 0.448
F 2.109 -2.905 0.762
C -0.734 -0.055 -0.577
C -0.677 1.001 -1.661
F -0.683 2.239 -1.088
F -1.748 0.922 -2.469
H -0.087 1.936 1.453
H 0.150 0.526 2.523
H 1.272 0.644 0.009
H -0.733 -1.032 -1.052
H 0.225 0.921 -2.267

19
O=C1OC[C@@H](OC(F)(F)F)[C@@H]1C(F)F conformer 4, 11.8 kJ/mol
O 2.264 1.429 -1.696
C 1.387 1.140 -0.945
O 0.527 2.046 -0.423
C -0.396 1.429 0.479
C -0.361 -0.065 0.166
O -1.312 -0.400 -0.858
C -2.488 -0.868 -0.411
F -3.079 -0.030 0.449
F -2.354 -2.034 0.231
F -3.283 -1.047 -1.443
C 1.021 -0.254 -0.437
C 2.012 -0.753 0.594
F 2.052 0.116 1.644
F 3.249 -0.821 0.074
H -1.377 1.859 0.308
H -0.072 1.617 1.501
H -0.539 -0.677 1.048
H 1.006 -0.954 -1.269
H 1.744 -1.734 0.986

## O=C1OC[C@@H](OC(F)(F)F)[C@H]1C(F)F

conformer  shape                                                    energy above the lowest (kJ/mol)
1          C4-C5-O6-C7 -99°; C5-O6-C7-F8 -63°; C5-C11-C12-F13 -50°  0.0
2          C4-C5-O6-C7 -146°; C5-O6-C7-F8 -53°; C5-C11-C12-F13 48°  4.7
3          C4-C5-O6-C7 -99°; C5-O6-C7-F8 176°; C5-C11-C12-F13 -54°  6.4
4          C4-C5-O6-C7 -89°; C5-O6-C7-F8 -64°; C5-C11-C12-F13 -72°  7.6
5          C4-C5-O6-C7 -98°; C5-O6-C7-F8 55°; C5-C11-C12-F13 -160°  13.7

19
O=C1OC[C@@H](OC(F)(F)F)[C@H]1C(F)F conformer 1, 0.0 kJ/mol
O 3.077 0.026 -0.055
C 1.973 -0.372 -0.255
O 1.577 -1.642 0.015
C 0.184 -1.808 -0.276
C -0.395 -0.400 -0.302
O -0.642 0.061 1.038
C -1.913 -0.055 1.460
F -2.754 0.686 0.741
F -2.356 -1.317 1.385
F -1.967 0.337 2.715
C 0.785 0.390 -0.829
C 0.792 1.866 -0.506
F -0.418 2.387 -0.841
F 1.721 2.485 -1.265
H -0.253 -2.427 0.500
H 0.073 -2.290 -1.247
H -1.294 -0.304 -0.903
H 0.822 0.289 -1.916
H 0.988 2.089 0.540

19
O=C1OC[C@@H](OC(F)(F)F)[C@H]1C(F)F conformer 2, 4.7 kJ/mol
O -0.847 3.001 -1.012
C -0.683 1.821 -0.970
O -0.877 1.006 -2.030
C -0.483 -0.337 -1.722
C -0.520 -0.423 -0.201
O 0.417 -1.409 0.218
C 0.056 -2.103 1.312
F -0.265 -1.310 2.337
F -1.012 -2.877 1.081
F 1.062 -2.873 1.663
C -0.218 1.008 0.236
C 1.241 1.342 0.486
F 2.003 0.906 -0.552
F 1.687 0.736 1.606
H 0.528 -0.513 -2.084
H -1.182 -1.012 -2.205
H -1.519 -0.700 0.134
H -0.779 1.321 1.114
H 1.389 2.416 0.588

19
O=C1OC[C@@H](OC(F)(F)F)[C@H]1C(F)F conformer 3, 6.4 kJ/mol
O -0.935 -2.614 -1.453
C -0.897 -1.468 -1.124
O -1.993 -0.734 -0.829
C -1.628 0.620 -0.528
C -0.150 0.581 -0.148
O -0.003 0.244 1.235
C 0.197 1.288 2.054
F 0.230 0.845 3.291
F 1.341 1.925 1.794
F -0.777 2.206 1.953
C 0.332 -0.581 -1.000
C 1.572 -1.337 -0.582
F 2.591 -0.449 -0.429
F 1.403 -1.975 0.592
H -2.254 0.967 0.285
H -1.787 1.235 -1.414
H 0.370 1.511 -0.363
H 0.527 -0.189 -2.002
H 1.861 -2.074 -1.329

19
O=C1OC[C@@H](OC(F)(F)F)[C@H]1C(F)F conformer 4, 7.6 kJ/mol
O -1.786 2.780 0.433
C -1.355 1.668 0.430
O -2.084 0.587 0.774
C -1.344 -0.623 0.562
C 0.124 -0.193 0.530
O 0.914 -1.019 -0.320
C 1.453 -2.093 0.279
F 2.334 -1.758 1.226
F 0.525 -2.855 0.876
F 2.068 -2.812 -0.632
C 0.055 1.244 0.030
C 0.198 1.452 -1.467
F 1.471 1.242 -1.861
F -0.597 0.578 -2.139
H -1.578 -1.302 1.374
H -1.628 -1.060 -0.393
H 0.546 -0.198 1.535
H 0.774 1.900 0.515
H -0.092 2.462 -1.751